Isomers (calculated, isolated molecules, 298.15 K)

C8H16N2O2 (±0.9 kJ/mol)

isomer: relative enthalpy (kJ/mol)
CN(C)[C@@H]1COC[C@H](C(N)=O)C1: 6.2
CN(C)[C@@H]1COC[C@@H](C(N)=O)C1: 0.0

C8H8O3 (±0.9 kJ/mol)

O=C(/C=C\O)Cc1ccco1: 0.0
O=C(/C=C/O)Cc1ccco1: 34.1

C8H10BFN4O3S (±1.2 kJ/mol)

OB(O)[C@@H](O)[C@H](Cc1ncsc1F)c1nc[nH]n1: 0.0
OB(O)[C@@H](O)[C@@H](Cc1ncsc1F)c1nc[nH]n1: 4.3

C6H10O2S3 (±0.9 kJ/mol)

CSC[C@@H]1SCS[C@H]1C(=O)O: 0.0
CSC[C@@H]1SCS[C@@H]1C(=O)O: 7.4

C11H20N2OS (±1 kJ/mol)

CC(=O)N[C@@]12CCCCN[C@@H]1CSCC2: 18.0
CC(=O)N[C@@]12CCCCN[C@H]1CSCC2: 0.0

C6H12O4S2 (±2 kJ/mol)

COCCC(=S)OCS(C)(=O)=O: 47.1
CO[C@@H]1COCS[C@H]1S(C)(=O)=O: 43.1
CS(=O)(=O)C/C=C/CS(C)(=O)=O: 0.0
COCCOC(=S)CS(C)(=O)=O: 43.0